Enthalpies of isomers of C10H17ClO (computed, isolated molecules, 298.15 K, from a machine-learned potential, ±0.9 kJ/mol):

| isomer | relative enthalpy (kJ/mol) |
| --- | --- |
| CC(C)(C)[C@H]1CCC(=O)[C@H](Cl)C1 | 0 |
| CC(C)(C)[C@H]1CCC(=O)[C@@H](Cl)C1 | 4 |